**Isomers (computed, gas phase, 298.15 K)**

C11H21ClFNOSi (±0.3 kcal/mol):

isomer,relative enthalpy (kcal/mol)
C=C([C@@]1(Cl)OC[C@H](C)[C@@H]1F)[Si](C)(C)CCN,2.5
C=C([C@@]1(Cl)OC[C@@H](C)[C@@H]1F)[Si](C)(C)CCN,0.7
C=C([C@@]1(Cl)OC[C@H](C)[C@H]1F)[Si](C)(C)CCN,0.5
C=C([C@@]1(Cl)OC[C@@H](C)[C@H]1F)[Si](C)(C)CCN,0.0

C5H5ClN4O (±0.2 kcal/mol):

isomer,relative enthalpy (kcal/mol)
Cc1cnnnc1/C(Cl)=N\O,2.8
Cc1cnnnc1/C(Cl)=N/O,0.0

C13H21BrN2SSi (±0.3 kcal/mol):

isomer,relative enthalpy (kcal/mol)
C[Si](C)(C)[C@@]1(Cc2ccncc2N)[C@H](S)C[C@H]1Br,2.4
C[Si](C)(C)[C@@]1(Cc2ccncc2N)[C@@H](S)C[C@@H]1Br,2.1
C[Si](C)(C)[C@@]1(Cc2ccncc2N)[C@H](Br)C[C@@H]1S,2.1
C[Si](C)(C)[C@]1(Cc2ccncc2N)[C@H](Br)C[C@@H]1S,0.0

C9H12OS (±0.5 kcal/mol):

isomer,relative enthalpy (kcal/mol)
CC/C=C/[C@@H](O)c1cccs1,16.6
OCCCSc1ccccc1,1.9
CSc1ccc(CCO)cc1,0.0

C6H12ClNO2 (±0.2 kcal/mol):

isomer,relative enthalpy (kcal/mol)
COC/C(=N/CCCl)OC,3.1
COC/C(=N\CCCl)OC,0.0

C14H15Cl (±0.2 kcal/mol):

isomer,relative enthalpy (kcal/mol)
C#C[C@H]1CC[C@H](c2ccc(Cl)cc2)CC1,0.1
C#C[C@H]1CC[C@@H](c2ccc(Cl)cc2)CC1,0.0

C7H10O4 (±0.2 kcal/mol):

isomer,relative enthalpy (kcal/mol)
CC(=O)O[C@@H]1CC[C@H](O)C1=O,1.2
CC(=O)O[C@@H]1CC[C@@H](O)C1=O,0.0

C12H12N6O2 (±0.9 kcal/mol):

isomer,relative enthalpy (kcal/mol)
NNc1c(/C=N/c2ccnnc2)ccc(N)c1C(=O)O,31.5
O=C(Nc1cccnc1)Nc1nnc2c(n1)CCOC2,7.1
O=C(O)c1nnc(CCCn2ncc3ccncc32)[nH]1,0.0